## Heats of reaction, calculated (isolated molecules, 298.15 K, ±2 kJ/mol)

reaction,type,ΔH (kJ/mol),Gibbs energy of reaction (kJ/mol)
CP(C)C1OCOO1 + ClCl ⇌ CP(C)C1OOC(Cl)O1 + Cl,chlorination of a saturated carbon,-139.7,-136.2
CP(C)C1OCOO1 + ClCl ⇌ CP(C)C1(Cl)OCOO1 + Cl,chlorination of a saturated carbon,-139.6,-136.5
CSC1OCOO1 + ClCl ⇌ CSC1OOC(Cl)O1 + Cl,chlorination of a saturated carbon,-138.1,-134.5
CSC1OCOO1 + OO ⇌ CS(=O)C1OCOO1 + O,oxidation of the sulfur atom with hydrogen peroxide,-202.5,-196.0
CSC1OCOO1 + ClCl ⇌ ClCSC1OCOO1 + Cl,chlorination of a saturated carbon,-104.6,-101.0
ClC1OCOO1 + O ⇌ OC1OCOO1 + Cl,exchange of chlorine for hydroxyl,-24.9,-22.2
ClC1OCOO1 + ClCl ⇌ ClC1(Cl)OCOO1 + Cl,chlorination of a saturated carbon,-103.4,-100.7
ClC1OCOO1 + ClCl ⇌ ClC1OOC(Cl)O1 + Cl,chlorination of a saturated carbon,-130.7,-126.6
ClCC1OCOO1 + O ⇌ OCC1OCOO1 + Cl,exchange of chlorine for hydroxyl,17.0,19.4
ClCC1OCOO1 + C ⇌ CC1OCOO1 + CCl,exchange of groups with methane,6.7,0.8
ClCC1OCOO1 + ClCl ⇌ ClCC1(Cl)OCOO1 + Cl,chlorination of a saturated carbon,-131.1,-128.0
ClCC1OCOO1 + ClCl ⇌ ClCC1OOC(Cl)O1 + Cl,chlorination of a saturated carbon,-129.5,-127.9
ClCC1OCOO1 ⇌ C=C1OCOO1 + Cl,loss of hydrogen chloride,48.8,4.8
FC(F)(F)OC1OCOO1 + ClCl ⇌ FC(F)(F)OC1OOC(Cl)O1 + Cl,chlorination of a saturated carbon,-129.3,-126.6
FC(F)(F)OC1OCOO1 + ClCl ⇌ FC(F)(F)OC1(Cl)OCOO1 + Cl,chlorination of a saturated carbon,-100.1,-96.0
FC(F)C1OCOO1 + ClCl ⇌ FC(F)C1OOC(Cl)O1 + Cl,chlorination of a saturated carbon,-126.8,-124.7
FC(F)C1OCOO1 + ClCl ⇌ FC(F)C1(Cl)OCOO1 + Cl,chlorination of a saturated carbon,-119.5,-116.3
FC(F)C1OCOO1 + C ⇌ CC1OCOO1 + FCF,exchange of groups with methane,10.5,3.1